## Bond lengths and angles (computed, isolated molecules, atoms numbered as in the SMILES, hydrogens last)

### CS(=O)(=O)c1nc(Br)co1

| bond | length (Å) |
| --- | --- |
| C1-S2 | 1.757 |
| S2=O3 | 1.427 |
| S2=O4 | 1.427 |
| S2-C5 | 1.778 |
| C5:N6 | 1.291 |
| N6:C7 | 1.384 |
| C7-Br8 | 1.854 |
| C7:C9 | 1.352 |
| C9:O10 | 1.367 |
| O10:C5 | 1.341 |

| angle | value (degrees) |
| --- | --- |
| C1-S2-O3 | 109.6 |
| C1-S2-O4 | 109.6 |
| C1-S2-C5 | 100.8 |
| O3-S2-O4 | 120.6 |
| O3-S2-C5 | 107.2 |
| O4-S2-C5 | 107.2 |
| S2-C5-N6 | 126.8 |
| S2-C5-O10 | 117.3 |
| N6-C5-O10 | 115.9 |
| C5-N6-C7 | 103.0 |
| N6-C7-Br8 | 122.2 |
| N6-C7-C9 | 109.8 |
| Br8-C7-C9 | 128.0 |
| C7-C9-O10 | 107.4 |

### C=C[C@H](NCC#N)C(=O)O

| bond | length (Å) |
| --- | --- |
| C1=C2 | 1.330 |
| C2-C3 | 1.509 |
| C3-N4 | 1.444 |
| N4-C5 | 1.456 |
| C5-C6 | 1.469 |
| C6#N7 | 1.155 |
| C3-C8 | 1.526 |
| C8=O9 | 1.203 |
| C8-O10 | 1.343 |

| angle | value (degrees) |
| --- | --- |
| C1-C2-C3 | 124.0 |
| C2-C3-N4 | 112.3 |
| C2-C3-C8 | 108.4 |
| N4-C3-C8 | 112.2 |
| C3-N4-C5 | 113.6 |
| N4-C5-C6 | 110.3 |
| C5-C6-N7 | 178.5 |
| C3-C8-O9 | 124.6 |
| C3-C8-O10 | 111.9 |
| O9-C8-O10 | 123.4 |